Effects of one substituent (computed, gas phase, 298.15 K, ±0.5 kcal/mol)

Bond dissociation enthalpy:

substituent,molecule,product,bond dissociation enthalpy (kcal/mol)
aminomethyl,NCc1ccc(S)[nH]1,NCc1c[c]c(S)[nH]1 + [H],119.7
cyclopropyl,Sc1ccc(C2CC2)[nH]1,Sc1[c]cc(C2CC2)[nH]1 + [H],119.7
benzyl,Sc1ccc(Cc2ccccc2)[nH]1,Sc1[c]cc(Cc2ccccc2)[nH]1 + [H],119.7
isopropyl,CC(C)c1ccc(S)[nH]1,CC(C)c1c[c]c(S)[nH]1 + [H],119.7
H,Sc1ccc[nH]1,Sc1[c]cc[nH]1 + [H],119.9
phenyl,Sc1ccc(-c2ccccc2)[nH]1,Sc1[c]cc(-c2ccccc2)[nH]1 + [H],119.9
fluoro,Fc1ccc(S)[nH]1,Fc1c[c]c(S)[nH]1 + [H],120.0
chloro,Sc1ccc(Cl)[nH]1,Sc1[c]cc(Cl)[nH]1 + [H],120.0
vinyl,C=Cc1ccc(S)[nH]1,C=Cc1c[c]c(S)[nH]1 + [H],120.0
formyl,O=Cc1ccc(S)[nH]1,O=Cc1c[c]c(S)[nH]1 + [H],120.2
methylsulfonyl,CS(=O)(=O)c1ccc(S)[nH]1,CS(=O)(=O)c1c[c]c(S)[nH]1 + [H],120.3
trifluoromethyl,FC(F)(F)c1ccc(S)[nH]1,FC(F)(F)c1c[c]c(S)[nH]1 + [H],120.6

Deprotonation enthalpy:

substituent,molecule,product,deprotonation enthalpy (kcal/mol)
cyano,C=CCC(=O)Nc1cccc(C#N)c1,C=CCC(=O)[N-]c1cccc(C#N)c1,336.9
trifluoromethyl,C=CCC(=O)Nc1cccc(C(F)(F)F)c1,C=CCC(=O)[N-]c1cccc(C(F)(F)F)c1,339.5
carbamoyl,C=CCC(=O)Nc1cccc(C(N)=O)c1,C=CCC(=O)[N-]c1cccc(C(N)=O)c1,340.2
chloro,C=CCC(=O)Nc1cccc(Cl)c1,C=CCC(=O)[N-]c1cccc(Cl)c1,341.7
carboxy,C=CCC(=O)Nc1cccc(C(=O)O)c1,C=CCC(=O)[N-]c1cccc(C(=O)O)c1,341.8
acetoxy,C=CCC(=O)Nc1cccc(OC(C)=O)c1,C=CCC(=O)[N-]c1cccc(OC(C)=O)c1,342.4
fluoro,C=CCC(=O)Nc1cccc(F)c1,C=CCC(=O)[N-]c1cccc(F)c1,342.9
methoxycarbonyl,C=CCC(=O)Nc1cccc(C(=O)OC)c1,C=CCC(=O)[N-]c1cccc(C(=O)OC)c1,342.9
mercapto,C=CCC(=O)Nc1cccc(S)c1,C=CCC(=O)[N-]c1cccc(S)c1,343.1
hydroxymethyl,C=CCC(=O)Nc1cccc(CO)c1,C=CCC(=O)[N-]c1cccc(CO)c1,343.7
methylthio,C=CCC(=O)Nc1cccc(SC)c1,C=CCC(=O)[N-]c1cccc(SC)c1,344.1
hydroxy,C=CCC(=O)Nc1cccc(O)c1,C=CCC(=O)[N-]c1cccc(O)c1,344.9